# Bond dissociation enthalpies (computed, gas phase, 298.15 K, machine-learned potential, ±3 kJ/mol)

## C=Cc1cccc(NC(=O)CC(=O)OC)c1

| bond | radicals formed | bond dissociation enthalpy (kJ/mol) |
| --- | --- | --- |
| C-C | [CH]=C (vinyl radical) + COC(=O)CC(=O)Nc1c[c]ccc1 | 485.5 |
| C-H | C=Cc1cc[c]c(NC(=O)CC(=O)OC)c1 + [H] (hydrogen atom) | 476.0 |
| C-N | C=Cc1c[c]ccc1 + COC(=O)CC([NH])=O | 474.1 |
| C-H | C=Cc1[c]ccc(NC(=O)CC(=O)OC)c1 + [H] (hydrogen atom) | 473.3 |
| C-H | C=Cc1c[c]cc(NC(=O)CC(=O)OC)c1 + [H] (hydrogen atom) | 471.9 |
| C-H | C=Cc1[c]c(NC(=O)CC(=O)OC)ccc1 + [H] (hydrogen atom) | 470.8 |
| C-H | [CH]=Cc1cccc(NC(=O)CC(=O)OC)c1 + [H] (hydrogen atom) | 467.9 |
| C-H | C=[C]c1cccc(NC(=O)CC(=O)OC)c1 + [H] (hydrogen atom) | 434.1 |
| C-O | C=Cc1cccc(NC(=O)C[C]=O)c1 + C[O] (methoxy radical) | 427.0 |
| C-H | [CH2]OC(=O)CC(=O)Nc1cccc(C=C)c1 + [H] (hydrogen atom) | 418.7 |
| N-H | C=Cc1cccc([N]C(=O)CC(=O)OC)c1 + [H] (hydrogen atom) | 416.3 |
| C-H | C=Cc1cccc(NC(=O)[CH]C(=O)OC)c1 + [H] (hydrogen atom) | 385.4 |
| C-C | [CH2]C(=O)Nc1cccc(C=C)c1 + CO[C]=O | 381.0 |
| C-O | C=Cc1cccc(NC(=O)CC([O])=O)c1 + [CH3] (methyl radical) | 378.8 |
| C-N | C=Cc1cccc([NH])c1 + COC(=O)C[C]=O | 365.7 |
| C-C | C=Cc1cccc(N[C]=O)c1 + [CH2]C(=O)OC | 354.7 |

## C=Cc1cccc(NC(=O)CC(C)C)c1

| bond | radicals formed | bond dissociation enthalpy (kJ/mol) |
| --- | --- | --- |
| C-C | [CH]=C (vinyl radical) + CC(C)CC(=O)Nc1c[c]ccc1 | 485.7 |
| C-H | C=Cc1cc[c]c(NC(=O)CC(C)C)c1 + [H] (hydrogen atom) | 473.9 |
| C-H | C=Cc1[c]ccc(NC(=O)CC(C)C)c1 + [H] (hydrogen atom) | 473.4 |
| C-H | C=Cc1c[c]cc(NC(=O)CC(C)C)c1 + [H] (hydrogen atom) | 472.2 |
| C-H | C=Cc1[c]c(NC(=O)CC(C)C)ccc1 + [H] (hydrogen atom) | 470.5 |
| C-H | [CH]=Cc1cccc(NC(=O)CC(C)C)c1 + [H] (hydrogen atom) | 465.0 |
| C-N | C=Cc1c[c]ccc1 + CC(C)CC([NH])=O | 462.4 |
| C-H | C=[C]c1cccc(NC(=O)CC(C)C)c1 + [H] (hydrogen atom) | 434.9 |
| C-H | [CH2]C(C)CC(=O)Nc1cccc(C=C)c1 + [H] (hydrogen atom) | 425.4 |
| C-H | C=Cc1cccc(NC(=O)C[C](C)C)c1 + [H] (hydrogen atom) | 405.6 |
| N-H | C=Cc1cccc([N]C(=O)CC(C)C)c1 + [H] (hydrogen atom) | 404.1 |
| C-H | C=Cc1cccc(NC(=O)[CH]C(C)C)c1 + [H] (hydrogen atom) | 394.6 |
| C-C | C=Cc1cccc(NC(=O)C[CH]C)c1 + [CH3] (methyl radical) | 368.7 |
| C-C | C=Cc1cccc(N[C]=O)c1 + [CH2]C(C)C | 368.6 |
| C-C | [CH2]C(=O)Nc1cccc(C=C)c1 + C[CH]C (isopropyl radical) | 355.2 |
| C-N | C=Cc1cccc([NH])c1 + CC(C)C[C]=O | 350.5 |

## C=Cc1cccc(NC(=O)CC(F)(F)F)c1

| bond | radicals formed | bond dissociation enthalpy (kJ/mol) |
| --- | --- | --- |
| C-F | C=Cc1cccc(NC(=O)C[C](F)F)c1 + [F] (fluorine atom) | 528.5 |
| C-C | [CH]=C (vinyl radical) + O=C(CC(F)(F)F)Nc1c[c]ccc1 | 486.1 |
| C-H | C=Cc1cc[c]c(NC(=O)CC(F)(F)F)c1 + [H] (hydrogen atom) | 475.1 |
| C-H | C=Cc1[c]ccc(NC(=O)CC(F)(F)F)c1 + [H] (hydrogen atom) | 473.7 |
| C-H | C=Cc1c[c]cc(NC(=O)CC(F)(F)F)c1 + [H] (hydrogen atom) | 473.0 |
| C-H | C=Cc1[c]c(NC(=O)CC(F)(F)F)ccc1 + [H] (hydrogen atom) | 471.1 |
| C-N | C=Cc1c[c]ccc1 + [NH]C(=O)CC(F)(F)F | 467.2 |
| C-H | [CH]=Cc1cccc(NC(=O)CC(F)(F)F)c1 + [H] (hydrogen atom) | 466.3 |
| C-H | C=[C]c1cccc(NC(=O)CC(F)(F)F)c1 + [H] (hydrogen atom) | 435.0 |
| C-H | C=Cc1cccc(NC(=O)[CH]C(F)(F)F)c1 + [H] (hydrogen atom) | 417.1 |
| N-H | C=Cc1cccc([N]C(=O)CC(F)(F)F)c1 + [H] (hydrogen atom) | 407.0 |
| C-C | [CH2]C(=O)Nc1cccc(C=C)c1 + F[C](F)F | 395.4 |
| C-C | C=Cc1cccc(N[C]=O)c1 + [CH2]C(F)(F)F | 365.8 |
| C-N | C=Cc1cccc([NH])c1 + O=[C]CC(F)(F)F | 355.1 |